## Calculated reaction enthalpies from bond strengths (gas phase, 298.15 K, bond dissociation enthalpies in kcal/mol, machine-learned potential, ±0.5 kcal/mol)

CC(Cl)C(N)=O + C → CN + CC(Cl)C=O; broken N-C in CC(Cl)C(N)=O 100.7, C-H in C 104.7; formed N-C in CN 84.2, C-H in CC(Cl)C=O 90.2; ΔH 205.4 - 174.4 = 31.0 kcal/mol

CC(C)CC(=O)CC(C)C + ClCl → CC(C)CC(=O)Cl + CC(C)CCl; broken C-C in CC(C)CC(=O)CC(C)C 84.1, Cl-Cl in ClCl 57.8; formed C-Cl in CC(C)CC(=O)Cl 84.7, C-Cl in CC(C)CCl 85.5; ΔH 141.9 - 170.2 = -28.3 kcal/mol

C#Cc1cc(C(C)(C)C)cc(C(=O)OC)n1 + ClCl → Cl + C#Cc1cc(C(C)(C)C)c(Cl)c(C(=O)OC)n1; broken H-C in C#Cc1cc(C(C)(C)C)cc(C(=O)OC)n1 114.0, Cl-Cl in ClCl 57.8; formed H-Cl in Cl 103.0, C-Cl in C#Cc1cc(C(C)(C)C)c(Cl)c(C(=O)OC)n1 89.2; ΔH 171.8 - 192.2 = -20.4 kcal/mol